Computed enthalpies of isomers of C13H16O3 (gas phase, 298.15 K, ±0.3 kcal/mol)

{"isomer": "COC(=O)[C@H]1C[C@H](Cc2ccccc2)CO1", "delta_h_relative_to_the_lowest_isomer_listed_kcal_per_mol": 0.0}
{"isomer": "COC(=O)[C@H]1C[C@@H](Cc2ccccc2)CO1", "delta_h_relative_to_the_lowest_isomer_listed_kcal_per_mol": 0.4}